**Enthalpies of homolysis (computed, gas phase, 298.15 K, machine-learned potential, ±0.5 kcal/mol)**

NC(=O)C(C=O)CCF

bond: radicals formed; enthalpy of homolysis (kcal/mol)
- C-C: NC(=O)[CH]CCF + formyl radical, [CH]=O; 77.9
- C-C: N[C]=O + O=C[CH]CCF; 78.2
- C-C: NC(=O)[CH]C=O + [CH2]CF; 80.7
- C-H: NC(=O)[C](C=O)CCF + hydrogen atom, [H]; 85.7
- C-H: NC(=O)C([C]=O)CCF + hydrogen atom, [H]; 90.4
- C-C: [CH2]C(C=O)C(N)=O + [CH2]F; 93.4
- C-H: NC(=O)C(C=O)C[CH]F + hydrogen atom, [H]; 100.4
- C-H: NC(=O)C([CH]CF)C=O + hydrogen atom, [H]; 100.8
- C-N: amino radical, [NH2] + O=[C]C(C=O)CCF; 101.0
- C-F: [CH2]CC(C=O)C(N)=O + fluorine atom, [F]; 113.7
- N-H: [NH]C(=O)C(C=O)CCF + hydrogen atom, [H]; 114.4

NCC(C=O)CS

- C-C: [CH2]N + O=C[CH]CS; 72.5
- C-S: [CH2]C(C=O)CN + sulfanyl radical, [SH]; 74.5
- C-C: NC[CH]C=O + [CH2]S; 74.9
- C-C: NC[CH]CS + formyl radical, [CH]=O; 81.6
- C-N: amino radical, [NH2] + [CH2]C(C=O)CS; 86.1
- S-H: NCC(C=O)C[S] + hydrogen atom, [H]; 87.1
- C-H: NC[C](C=O)CS + hydrogen atom, [H]; 88.1
- C-H: NCC([C]=O)CS + hydrogen atom, [H]; 89.5
- C-H: N[CH]C(C=O)CS + hydrogen atom, [H]; 92.5
- C-H: NCC([CH]S)C=O + hydrogen atom, [H]; 93.4
- N-H: [NH]CC(C=O)CS + hydrogen atom, [H]; 101.0